# Calculated bonds broken and formed (gas phase, 298.15 K, bond dissociation enthalpies in kcal/mol, from a machine-learned potential, ±0.6 kcal/mol)

CN(C)C(O)CC(F)(F)F + Cl (hydrogen chloride) → CN(C)C(O)CCl + FC(F)F (fluoroform): ΔH 12.0 kcal/mol
  broken: C-C in CN(C)C(O)CC(F)(F)F 100.5, Cl-H in Cl (hydrogen chloride) 103.0
  formed: C-Cl in CN(C)C(O)CCl 84.9, C-H in FC(F)F (fluoroform) 106.6

CC(C)(C)c1nccc(OC(F)(F)F)n1 + Cl (hydrogen chloride) → CC(C)(CCl)c1nccc(OC(F)(F)F)n1 + [H][H] (hydrogen): ΔH 15.1 kcal/mol
  broken: C-H in CC(C)(C)c1nccc(OC(F)(F)F)n1 102.4, Cl-H in Cl (hydrogen chloride) 103.0
  formed: C-Cl in CC(C)(CCl)c1nccc(OC(F)(F)F)n1 86.2, H-H in [H][H] (hydrogen) 104.1